Conformers, calculated (isolated molecules, atoms numbered as in the SMILES, hydrogens last, machine-learned potential, ±0.004 eV)

C1CN[C@H]2[C@H](C1)CCO[C@@H]1CNCC[C@H]21

conformer	shape	relative energy (eV)
1	differs in other angles	0.000
2	differs in other angles	0.050
3	differs in other angles	0.088
4	differs in other angles	0.097
5	differs in other angles	0.198

C1CN[C@H]2[C@@H](C1)CCO[C@H]1CNCC[C@H]21

conformer	shape	relative energy (eV)
1	C15 on C4 axial; C7 on C5 equatorial; O9 on C10 equatorial; C4 on C15 equatorial	0.000
2	differs in other angles	0.173
3	differs in other angles	0.260
4	differs in other angles	0.285
5	differs in other angles	0.293

NCc1cnc(/C=N\O)cc1SCO

conformer	shape	relative energy (eV)
1	H15-N1-C2-C3 -63°; N1-C2-C3-C4 -106°; N5-C6-C7-N8 -1°; C7-N8-O9-H21 0°; C10-C11-S12-C13 -12°; hydrogen bond O9-H···N5 1.74 Å	0.000
2	H15-N1-C2-C3 169°; N1-C2-C3-C4 -8°; N5-C6-C7-N8 -1°; C7-N8-O9-H21 0°; C10-C11-S12-C13 -10°; hydrogen bond O9-H···N5 1.74 Å	0.017
3	H15-N1-C2-C3 180°; N1-C2-C3-C4 -100°; N5-C6-C7-N8 -2°; C7-N8-O9-H21 1°; C10-C11-S12-C13 -13°; hydrogen bond O9-H···N5 1.75 Å	0.045
4	H15-N1-C2-C3 -65°; N1-C2-C3-C4 -108°; N5-C6-C7-N8 0°; C7-N8-O9-H21 0°; C10-C11-S12-C13 -73°; hydrogen bond O9-H···N5 1.75 Å	0.111

C[C@H]1Cc2ccccc2[C@@H](C(N)=O)C1

conformer	shape	relative energy (eV)
1	C9-C10-C11-N12 38°; C10-C11-N12-H26 -19°	0.000
2	C9-C10-C11-N12 -10°; C10-C11-N12-H26 179°	0.032
3	C9-C10-C11-N12 -36°; C10-C11-N12-H26 15°	0.036
4	C9-C10-C11-N12 -107°; C10-C11-N12-H26 -176°	0.060

OC[N@]1C[C@H]1c1ccncc1

conformer	shape	relative energy (eV)
1	H12-O1-C2-N3 54°; O1-C2-N3-C4 153°; C4-C5-C6-C7 -129°	0.000
2	H12-O1-C2-N3 -55°; O1-C2-N3-C4 -87°; C4-C5-C6-C7 -126°	0.003
3	H12-O1-C2-N3 -172°; O1-C2-N3-C4 36°; C4-C5-C6-C7 -126°	0.049

C[C@H]1N[C@H]1c1ccc(C#N)cc1

conformer	shape	relative energy (eV)
1	N3-C4-C5-C6 177°	0.000
2	N3-C4-C5-C6 -22°	0.124